Computed dissociation curves of CP(C)[C@@H]1CS1 and acetylene, C#C, S···H (gas phase, molecules kept rigid in the shapes that they have in contact, zero with the same shapes far apart, from a machine-learned potential, ±0.1 kcal/mol):

distance (Å): interaction energy (kcal/mol)
2.30: -1.6
2.50: -3.3
2.70: -3.7
2.90: -3.5
3.10: -3.0
3.40: -2.3
3.70: -1.7
4.20: -1.0
4.70: -0.6
5.70: -0.2
6.70: -0.1
8.70: 0.0